**Computed reaction thermochemistry (gas phase, 298.15 K, ±2 kJ/mol)**

| reaction | type | ΔH (kJ/mol) | ΔG (kJ/mol) |
| --- | --- | --- | --- |
| OC(=CCl)CBr + C=CC=C ⇌ OC1(CBr)CC=CCC1Cl | Diels-Alder reaction with 1,3-butadiene | -171.8 | -107.0 |
| OC(=CCl)CBr + [H][H] ⇌ OC(CCl)CBr | hydrogenation of the C=C bond | -110.4 | -72.6 |
| OC(=CCl)CBr + N ⇌ NCC(O)=CCl + Br | exchange of bromine for amino | 12.3 | 14.9 |
| OC(=CCl)CBr + ClCl ⇌ OC(=CCl)C(Cl)Br + Cl | chlorination of a saturated carbon | -88.4 | -85.4 |